Bond strengths of c1ncc2c(n1)CCCO2, calculated (isolated molecules, 298.15 K, from a machine-learned potential, ±0.5 kcal/mol)

bond	radicals formed	bond dissociation enthalpy (kcal/mol)
C-H	[c]1ncc2c(n1)CCCO2 + hydrogen atom ([H])	109.7
C-H	[c]1ncnc2c1OCCC2 + hydrogen atom ([H])	107.3
C-H	[CH]1CCOc2cncnc21 + hydrogen atom ([H])	87.8
C-H	[CH]1COc2cncnc2C1 + hydrogen atom ([H])	100.1
C-H	[CH]1CCc2ncncc2O1 + hydrogen atom ([H])	95.9